Calculated conformers (gas phase, atoms numbered as in the SMILES, hydrogens last, ±0.1 kcal/mol)

Cc1nnn(/C=C/[C@@H]2CO[C@@H](C(N)=O)C2)n1:

| conformer | shape | energy above the lowest (kcal/mol) |
| --- | --- | --- |
| 1 | N4-N5-C6-C7 179°; C6-C7-C8-C9 -121°; O10-C11-C12-N13 -3°; C11-C12-N13-H26 -173° | 0.00 |
| 2 | N4-N5-C6-C7 0°; C6-C7-C8-C9 -122°; O10-C11-C12-N13 -3°; C11-C12-N13-H26 -7° | 0.65 |
| 3 | N4-N5-C6-C7 -2°; C6-C7-C8-C9 -123°; O10-C11-C12-N13 -6°; C11-C12-N13-H26 -174° | 0.75 |
| 4 | N4-N5-C6-C7 179°; C6-C7-C8-C9 -7°; O10-C11-C12-N13 -3°; C11-C12-N13-H26 -174° | 1.10 |

Cc1nnn(/C=C/[C@@H]2CO[C@H](C(N)=O)C2)n1:

| conformer | shape | energy above the lowest (kcal/mol) |
| --- | --- | --- |
| 1 | N4-N5-C6-C7 -180°; C6-C7-C8-C9 -119°; O10-C11-C12-N13 0°; C11-C12-N13-H26 175° | 0.00 |
| 2 | N4-N5-C6-C7 -180°; C6-C7-C8-C9 -120°; O10-C11-C12-N13 -3°; C11-C12-N13-H26 10° | 0.02 |
| 3 | N4-N5-C6-C7 -176°; C6-C7-C8-C9 5°; O10-C11-C12-N13 19°; C11-C12-N13-H26 -10° | 0.39 |
| 4 | N4-N5-C6-C7 180°; C6-C7-C8-C9 123°; O10-C11-C12-N13 -1°; C11-C12-N13-H26 176° | 0.89 |
| 5 | N4-N5-C6-C7 -2°; C6-C7-C8-C9 -122°; O10-C11-C12-N13 -6°; C11-C12-N13-H26 177° | 0.93 |

COC(=O)[C@@H]1[C@@H](C=O)[C@@H](SCC(=O)O)OC[C@@H]1S:

| conformer | shape | energy above the lowest (kcal/mol) |
| --- | --- | --- |
| 1 | C1-O2-C3-O4 2°; O2-C3-C5-C6 169°; C5-C6-C7-O8 -163°; C6-C9-S10-C11 -164°; C9-S10-C11-C12 -63°; C3 on C5 equatorial; C7 on C6 equatorial; S10 on C9 axial; S18 on C17 axial | 0.00 |
| 2 | C1-O2-C3-O4 -1°; O2-C3-C5-C6 -10°; C5-C6-C7-O8 -157°; C6-C9-S10-C11 -168°; C9-S10-C11-C12 88°; C3 on C5 equatorial; C7 on C6 equatorial; S10 on C9 axial; S18 on C17 axial | 0.11 |
| 3 | C1-O2-C3-O4 0°; O2-C3-C5-C6 169°; C5-C6-C7-O8 -161°; C6-C9-S10-C11 -165°; C9-S10-C11-C12 75°; C3 on C5 equatorial; C7 on C6 equatorial; S10 on C9 axial; S18 on C17 axial | 0.73 |
| 4 | C1-O2-C3-O4 2°; O2-C3-C5-C6 170°; C5-C6-C7-O8 -162°; C6-C9-S10-C11 -170°; C9-S10-C11-C12 -174°; C3 on C5 equatorial; C7 on C6 equatorial; S10 on C9 axial; S18 on C17 axial | 0.87 |
| 5 | C1-O2-C3-O4 3°; O2-C3-C5-C6 176°; C5-C6-C7-O8 174°; C6-C9-S10-C11 -85°; C9-S10-C11-C12 101°; C3 on C5 equatorial; C7 on C6 equatorial; S10 on C9 axial; S18 on C17 axial | 2.16 |

COC(=O)[C@@H]1[C@H](C=O)[C@H](SCC(=O)O)OC[C@H]1S:

| conformer | shape | energy above the lowest (kcal/mol) |
| --- | --- | --- |
| 1 | C1-O2-C3-O4 4°; O2-C3-C5-C6 141°; C5-C6-C7-O8 -153°; C6-C9-S10-C11 177°; C9-S10-C11-C12 77°; C3 on C5 axial; C7 on C6 equatorial; S10 on C9 axial; S18 on C17 axial | 0.00 |
| 2 | C1-O2-C3-O4 -4°; O2-C3-C5-C6 -43°; C5-C6-C7-O8 9°; C6-C9-S10-C11 174°; C9-S10-C11-C12 180°; C3 on C5 equatorial; C7 on C6 axial; S10 on C9 equatorial; S18 on C17 equatorial | 0.72 |
| 3 | C1-O2-C3-O4 -3°; O2-C3-C5-C6 -38°; C5-C6-C7-O8 57°; C6-C9-S10-C11 177°; C9-S10-C11-C12 -63°; C3 on C5 axial; C7 on C6 equatorial; S10 on C9 axial; S18 on C17 axial | 1.65 |
| 4 | C1-O2-C3-O4 0°; O2-C3-C5-C6 -101°; C5-C6-C7-O8 119°; C6-C9-S10-C11 50°; C9-S10-C11-C12 63°; C3 on C5 equatorial; C7 on C6 axial; S10 on C9 equatorial; S18 on C17 equatorial | 1.65 |
| 5 | C1-O2-C3-O4 -6°; O2-C3-C5-C6 -57°; C5-C6-C7-O8 -143°; C6-C9-S10-C11 117°; C9-S10-C11-C12 69°; C3 on C5 axial; C7 on C6 equatorial; S10 on C9 axial; S18 on C17 axial | 1.67 |

C=C[C@@H](CF)C[C@@H](C=C)c1ccco1:

| conformer | shape | energy above the lowest (kcal/mol) |
| --- | --- | --- |
| 1 | C1-C2-C3-C4 114°; C2-C3-C4-F5 -177°; C2-C3-C6-C7 66°; C3-C6-C7-C8 65°; C6-C7-C8-C9 -121° | 0.00 |
| 2 | C1-C2-C3-C4 115°; C2-C3-C4-F5 -179°; C2-C3-C6-C7 66°; C3-C6-C7-C8 65°; C6-C7-C8-C9 -117° | 0.35 |
| 3 | C1-C2-C3-C4 122°; C2-C3-C4-F5 68°; C2-C3-C6-C7 -179°; C3-C6-C7-C8 -177°; C6-C7-C8-C9 1° | 1.23 |
| 4 | C1-C2-C3-C4 120°; C2-C3-C4-F5 67°; C2-C3-C6-C7 177°; C3-C6-C7-C8 -177°; C6-C7-C8-C9 -112° | 1.46 |
| 5 | C1-C2-C3-C4 120°; C2-C3-C4-F5 63°; C2-C3-C6-C7 63°; C3-C6-C7-C8 67°; C6-C7-C8-C9 17° | 1.91 |

C=C[C@@H](CF)C[C@H](C=C)c1ccco1:

| conformer | shape | energy above the lowest (kcal/mol) |
| --- | --- | --- |
| 1 | C1-C2-C3-C4 116°; C2-C3-C4-F5 -179°; C2-C3-C6-C7 63°; C3-C6-C7-C8 -179°; C6-C7-C8-C9 114° | 0.00 |
| 2 | C1-C2-C3-C4 125°; C2-C3-C4-F5 64°; C2-C3-C6-C7 68°; C3-C6-C7-C8 -174°; C6-C7-C8-C9 -3° | 0.94 |
| 3 | C1-C2-C3-C4 -106°; C2-C3-C4-F5 -171°; C2-C3-C6-C7 68°; C3-C6-C7-C8 -179°; C6-C7-C8-C9 114° | 1.06 |
| 4 | C1-C2-C3-C4 119°; C2-C3-C4-F5 69°; C2-C3-C6-C7 -179°; C3-C6-C7-C8 -57°; C6-C7-C8-C9 121° | 1.33 |
| 5 | C1-C2-C3-C4 127°; C2-C3-C4-F5 -61°; C2-C3-C6-C7 69°; C3-C6-C7-C8 -173°; C6-C7-C8-C9 -5° | 1.52 |